Calculated conformers (gas phase, atoms numbered as in the SMILES, hydrogens last, from a machine-learned potential, ±0.4 kJ/mol)

C=CC/C=C\Br:

conformer: shape | energy above the lowest (kJ/mol)
1: C1-C2-C3-C4 -117°; C2-C3-C4-C5 -113° | 0.00
2: C1-C2-C3-C4 10°; C2-C3-C4-C5 -114° | 0.57
3: C1-C2-C3-C4 -116°; C2-C3-C4-C5 115° | 1.98

13
C=CC/C=C\Br conformer 1, 0.00 kJ/mol
C 1.2797 -0.2188 2.0018
C 0.2204 -0.3002 1.1992
C 0.2986 -0.5172 -0.2849
C -0.2671 0.6542 -1.0264
C -1.3668 0.6818 -1.7722
Br -2.4688 -0.8182 -2.0863
H 1.1695 -0.0562 3.0637
H 2.2853 -0.3181 1.6142
H -0.7765 -0.1948 1.6125
H -0.2493 -1.4187 -0.5596
H 1.3422 -0.6593 -0.5722
H 0.2604 1.5966 -0.9239
H -1.7277 1.5690 -2.2660

13
C=CC/C=C\Br conformer 2, 0.57 kJ/mol
C -0.6492 -1.2571 1.3469
C 0.2204 -0.2537 1.4480
C 0.5428 0.7372 0.3631
C -0.3700 0.6597 -0.8141
C -0.0553 0.2976 -2.0533
Br 1.6783 -0.2124 -2.5971
H -0.8116 -1.9336 2.1729
H -1.2102 -1.4342 0.4395
H 0.7684 -0.1224 2.3737
H 0.4883 1.7443 0.7863
H 1.5767 0.5950 0.0442
H -1.4113 0.9157 -0.6483
H -0.7673 0.2641 -2.8617

13
C=CC/C=C\Br conformer 3, 1.98 kJ/mol
C -1.6947 -0.3695 1.3594
C -0.8866 -0.9234 0.4583
C 0.5536 -0.5373 0.2762
C 0.7866 0.0523 -1.0804
C 1.1541 1.2981 -1.3605
Br 1.4902 2.6188 -0.0545
H -1.3400 0.4027 2.0290
H -2.7275 -0.6725 1.4487
H -1.2737 -1.6879 -0.2069
H 0.8474 0.1707 1.0489
H 1.1829 -1.4250 0.3815
H 0.6185 -0.5935 -1.9358
H 1.2894 1.6666 -2.3640

CC(C)/C=C/Br:

1: C1-C2-C4-C5 -118° | 0.00
2: C1-C2-C4-C5 -2° | 1.26

15
CC(C)/C=C/Br conformer 1, 0.00 kJ/mol
C -1.2340 0.2755 -1.0799
C -0.0227 0.4104 -0.1598
C 1.2684 0.4620 -0.9737
C 0.0217 -0.7301 0.8143
C -0.0540 -0.5614 2.1285
Br 0.0052 -1.9961 3.3517
H -1.2676 1.0991 -1.7929
H -2.1626 0.2717 -0.5117
H -1.1795 -0.6562 -1.6457
H -0.1160 1.3391 0.4088
H 2.1391 0.5595 -0.3274
H 1.3839 -0.4498 -1.5620
H 1.2530 1.3059 -1.6631
H 0.1213 -1.7301 0.4047
H -0.1562 0.4004 2.6080

15
CC(C)/C=C/Br conformer 2, 1.26 kJ/mol
C -0.8007 -0.7751 -0.9835
C -0.5226 -0.0987 0.3500
C 0.1053 -1.0819 1.3385
C 0.3470 1.1229 0.2410
C 0.8803 1.5769 -0.8870
Br 1.9887 3.1037 -0.9334
H -1.4545 -1.6338 -0.8374
H -1.2851 -0.0979 -1.6861
H 0.1246 -1.1350 -1.4357
H -1.4775 0.2312 0.7730
H -0.5527 -1.9349 1.5018
H 0.2945 -0.6085 2.3014
H 1.0554 -1.4512 0.9509
H 0.5592 1.6476 1.1660
H 0.7381 1.1348 -1.8595

C[S@](=O)/C=C\Br:

1: C1-S2-C4-C5 -88° | 0.00
2: C1-S2-C4-C5 83° | 14.51

11
C[S@](=O)/C=C\Br conformer 1, 0.00 kJ/mol
C -0.3774 -1.5586 -0.0003
S 0.7030 -0.4422 -0.9105
O 2.0822 -0.9493 -0.7471
C 0.5533 0.9211 0.2308
C -0.3808 1.8621 0.1829
Br -1.8056 1.8288 -1.0445
H 0.0219 -1.6888 1.0029
H -1.3828 -1.1419 0.0211
H -0.3665 -2.5033 -0.5389
H 1.3636 0.9665 0.9496
H -0.4110 2.7056 0.8541

11
C[S@](=O)/C=C\Br conformer 2, 14.51 kJ/mol
C 0.2140 0.5360 1.5461
S 0.6859 1.1352 -0.0861
O -0.4108 1.9982 -0.5646
C 0.6110 -0.4630 -0.8928
C -0.4589 -1.0825 -1.3823
Br -2.2353 -0.5230 -1.1905
H 0.2037 1.4047 2.1998
H -0.7763 0.0915 1.4823
H 0.9513 -0.1879 1.8883
H 1.5855 -0.9050 -1.0633
H -0.3701 -2.0041 -1.9369

NC(=O)/C=C\Br:

1: H7-N1-C2-O3 177°; N1-C2-C4-C5 1° | 0.00
2: H7-N1-C2-O3 1°; N1-C2-C4-C5 180° | 7.19

10
NC(=O)/C=C\Br conformer 1, 0.00 kJ/mol
N 0.6750 1.3545 -0.4071
C 0.7748 0.4483 0.5924
O 1.5694 0.5713 1.5091
C -0.1207 -0.7437 0.5849
C -1.0652 -1.1727 -0.2513
Br -1.6552 -0.3636 -1.8468
H 0.0507 1.2376 -1.1819
H 1.3131 2.1283 -0.3846
H 0.0605 -1.3718 1.4478
H -1.6024 -2.0882 -0.0625

10
NC(=O)/C=C\Br conformer 2, 7.19 kJ/mol
N -1.6587 0.0874 -0.8417
C -0.6448 0.4957 -0.0268
O -0.7000 1.5292 0.6084
C 0.5070 -0.4433 -0.0012
C 1.6350 -0.3055 0.6965
Br 2.0877 1.1014 1.8369
H -2.4647 0.6786 -0.9230
H -1.6092 -0.7559 -1.3781
H 0.4353 -1.3365 -0.6105
H 2.4125 -1.0511 0.6396